# Reaction thermochemistry (computed, isolated molecules, 298.15 K, from a machine-learned potential, ±0.03 eV)

reaction	type	ΔH (eV)
OCc1csc(F)n1 + chlorine (ClCl) ⇌ OC(Cl)c1csc(F)n1 + hydrogen chloride (Cl)	chlorination of a saturated carbon	-1.402
OCc1csc(F)n1 + nitric acid (O[N+](=O)[O-]) ⇌ O=[N+]([O-])c1sc(F)nc1CO + water (O)	nitration of the aromatic ring with nitric acid	-1.017
OCc1csc(F)n1 ⇌ O=Cc1csc(F)n1 + hydrogen ([H][H])	loss of hydrogen from the alcohol	0.724
OCc1csc(F)n1 + chlorine (ClCl) ⇌ OCc1nc(F)sc1Cl + hydrogen chloride (Cl)	chlorination of the aromatic ring	-1.043
OCc1csc(F)n1 + methane (C) ⇌ methanol (CO) + Cc1csc(F)n1	exchange of groups with methane	0.191
N=C(Cc1ccc([N+](=O)[O-])cc1)B(O)O + 3 hydrogen ([H][H]) ⇌ N=C(Cc1ccc(N)cc1)B(O)O + 2 water (O)	reduction of the nitro group with hydrogen	-4.797
N=C(Cc1ccc([N+](=O)[O-])cc1)B(O)O + methane (C) ⇌ CCc1ccc([N+](=O)[O-])cc1 + N=CB(O)O	exchange of groups with methane	0.319
N=C(Cc1ccc([N+](=O)[O-])cc1)B(O)O + chlorine (ClCl) ⇌ N=C(Cc1ccc([N+](=O)[O-])cc1Cl)B(O)O + hydrogen chloride (Cl)	chlorination of the aromatic ring	-1.147
N=C(Cc1ccc([N+](=O)[O-])cc1)B(O)O + hydrogen ([H][H]) ⇌ NC(Cc1ccc([N+](=O)[O-])cc1)B(O)O	hydrogenation of the C=N bond	-0.965
N=C(Cc1ccc([N+](=O)[O-])cc1)B(O)O + nitric acid (O[N+](=O)[O-]) ⇌ N=C(Cc1ccc([N+](=O)[O-])cc1[N+](=O)[O-])B(O)O + water (O)	nitration of the aromatic ring with nitric acid	-1.114
N=C(Cc1ccc([N+](=O)[O-])cc1)B(O)O + chlorine (ClCl) ⇌ N=C(Cc1ccc([N+](=O)[O-])c(Cl)c1)B(O)O + hydrogen chloride (Cl)	chlorination of the aromatic ring	-0.962
N=C(Cc1ccc([N+](=O)[O-])cc1)B(O)O + nitric acid (O[N+](=O)[O-]) ⇌ N=C(Cc1ccc([N+](=O)[O-])c([N+](=O)[O-])c1)B(O)O + water (O)	nitration of the aromatic ring with nitric acid	-0.831
N=C(Cc1ccc([N+](=O)[O-])cc1)B(O)O + chlorine (ClCl) ⇌ N=C(B(O)O)C(Cl)c1ccc([N+](=O)[O-])cc1 + hydrogen chloride (Cl)	chlorination of a saturated carbon	-1.116